**Tautomers, calculated (isolated molecules, 298.15 K, ±1.5 kJ/mol)**

{"tautomer_a": "CN(CN)C(O)=CO", "tautomer_b": "CN(CN)C(=O)CO", "delta_h_a_to_b_kj_per_mol": -98.3, "delta_g_a_to_b_kj_per_mol": -103.0}
{"tautomer_a": "CN(CN)C(O)C=O", "tautomer_b": "CN(CN)C(=O)CO", "delta_h_a_to_b_kj_per_mol": -76.0, "delta_g_a_to_b_kj_per_mol": -78.1}